Proton affinities (calculated, gas phase, 298.15 K, ±0.6 kcal/mol):

CC(=O)c1cc(C)cc(C(C)c2cnnnc2)c1

ion formed	atom	proton affinity (kcal/mol)
CC(=O)c1cc(C)cc(C(C)c2cn[nH+]nc2)c1	N	220.6
CC(=O)c1cc(C)cc(C(C)c2cnn[nH+]c2)c1	N	216.3
CC(=[OH+])c1cc(C)cc(C(C)c2cnnnc2)c1	O	204.0

O=C1OC(C2CC2)CC1O

ion formed	atom	proton affinity (kcal/mol)
OC1CC(C2CC2)OC1=[OH+]	O	202.6
O=C1OC(C2CC2)CC1[OH2+]	O	184.3
O=C1[OH+]C(C2CC2)CC1O	O	184.0

COCC(C)(CSC)c1cnn[nH]1

ion formed	atom	proton affinity (kcal/mol)
COCC(C)(CSC)c1c[nH+]n[nH]1	N	227.7
COCC(C)(CSC)c1cn[nH+][nH]1	N	217.0
COCC(C)(C[SH+]C)c1cnn[nH]1	S	204.2
C[OH+]CC(C)(CSC)c1cnn[nH]1	O	199.3